Effects of one substituent (computed, isolated molecules, 298.15 K, machine-learned potential, ±0.5 kcal/mol)

Deprotonation enthalpy

| substituent | molecule | product | deprotonation enthalpy (kcal/mol) |
| --- | --- | --- | --- |
| formyl | N#Cc1ccc(CC(=O)CC=O)cc1 | N#Cc1ccc([CH-]C(=O)CC=O)cc1 | 327.8 |
| hydroxy | N#Cc1ccc(CC(=O)CO)cc1 | N#Cc1ccc([CH-]C(=O)CO)cc1 | 328.2 |
| bromo | N#Cc1ccc(CC(=O)CBr)cc1 | N#Cc1ccc([CH-]C(=O)CBr)cc1 | 328.7 |
| chloromethyl | N#Cc1ccc(CC(=O)CCCl)cc1 | N#Cc1ccc([CH-]C(=O)CCCl)cc1 | 331.6 |
| propargyl | C#CCCC(=O)Cc1ccc(C#N)cc1 | C#CCCC(=O)[CH-]c1ccc(C#N)cc1 | 334.0 |
| H | CC(=O)Cc1ccc(C#N)cc1 | CC(=O)[CH-]c1ccc(C#N)cc1 | 335.9 |

Proton affinity

| substituent | molecule | product | proton affinity (kcal/mol) |
| --- | --- | --- | --- |
| formyl | NC(C=O)C(=O)NCCO | NC(C=O)C(=[OH+])NCCO | 216.5 |
| bromo | NC(Br)C(=O)NCCO | NC(Br)C(=[OH+])NCCO | 217.0 |
| fluoro | NC(F)C(=O)NCCO | NC(F)C(=[OH+])NCCO | 217.5 |
| carbamoyl | NC(=O)C(N)C(=O)NCCO | NC(=O)C(N)C(=[OH+])NCCO | 221.2 |
| mercapto | NC(S)C(=O)NCCO | NC(S)C(=[OH+])NCCO | 221.2 |
| acetoxy | CC(=O)OC(N)C(=O)NCCO | CC(=O)OC(N)C(=[OH+])NCCO | 221.3 |
| methoxy | COC(N)C(=O)NCCO | COC(N)C(=[OH+])NCCO | 222.8 |
| H | NCC(=O)NCCO | NCC(=[OH+])NCCO | 225.2 |
| methyl | CC(N)C(=O)NCCO | CC(N)C(=[OH+])NCCO | 226.0 |
| methoxymethyl | COCC(N)C(=O)NCCO | COCC(N)C(=[OH+])NCCO | 226.5 |
| acetamido | CC(=O)NC(N)C(=O)NCCO | CC(=O)NC(N)C(=[OH+])NCCO | 227.1 |
| benzyl | NC(Cc1ccccc1)C(=O)NCCO | NC(Cc1ccccc1)C(=[OH+])NCCO | 227.6 |